Bond dissociation enthalpies (computed, isolated molecules, 298.15 K, some bonds left out, from a machine-learned potential, ±0.5 kcal/mol):

**COCOCC#N**

bond	radicals formed	bond dissociation enthalpy (kcal/mol)
C-C	[CH2]OCOC + [C]#N	114.4
C-H	CO[CH]OCC#N + hydrogen atom ([H])	98.0
C-H	[CH2]OCOCC#N + hydrogen atom ([H])	97.5
C-O	[CH2]OC + N#CC[O]	91.3
C-O	methoxy radical (C[O]) + [CH2]OCC#N	90.4
C-H	COCO[CH]C#N + hydrogen atom ([H])	88.5
C-O	methyl radical ([CH3]) + N#CCOC[O]	83.5
C-O	COC[O] + [CH2]C#N	74.6

**CSc1ccc(O)cn1**

bond	radicals formed	bond dissociation enthalpy (kcal/mol)
C-H	CSc1[c]cc(O)cn1 + hydrogen atom ([H])	113.4
C-H	CSc1c[c]c(O)cn1 + hydrogen atom ([H])	113.1
C-O	CSc1cc[c]cn1 + hydroxyl radical ([OH])	111.1
C-H	CSc1ccc(O)[c]n1 + hydrogen atom ([H])	106.8
C-H	[CH2]Sc1ccc(O)cn1 + hydrogen atom ([H])	94.4
C-S	C[S] + Oc1cc[c]nc1	84.5
O-H	CSc1ccc([O])cn1 + hydrogen atom ([H])	83.4
C-S	methyl radical ([CH3]) + Oc1ccc([S])nc1	71.2

**C#CC1CC(C#N)CS1**

bond	radicals formed	bond dissociation enthalpy (kcal/mol)
C-H	[C]#CC1CC(C#N)CS1 + hydrogen atom ([H])	132.7
C-C	C#CC1C[CH]CS1 + [C]#N	117.5
C-C	[C]#C + N#CC1C[CH]SC1	114.5
C-H	C#CC1[CH]C(C#N)CS1 + hydrogen atom ([H])	101.2
C-H	C#CC1CC(C#N)[CH]S1 + hydrogen atom ([H])	92.3
C-H	C#CC1C[C](C#N)CS1 + hydrogen atom ([H])	90.6
C-H	C#C[C]1CC(C#N)CS1 + hydrogen atom ([H])	81.0

**CSc1ccncc1O**

bond	radicals formed	bond dissociation enthalpy (kcal/mol)
C-H	CSc1[c]cncc1O + hydrogen atom ([H])	113.2
C-O	CSc1[c]cncc1 + hydroxyl radical ([OH])	111.7
C-H	CSc1c[c]ncc1O + hydrogen atom ([H])	108.3
C-H	CSc1ccn[c]c1O + hydrogen atom ([H])	107.9
C-H	[CH2]Sc1ccncc1O + hydrogen atom ([H])	95.6
C-S	C[S] + Oc1[c]ccnc1	88.6
O-H	CSc1ccncc1[O] + hydrogen atom ([H])	85.4
C-S	methyl radical ([CH3]) + Oc1cnccc1[S]	65.6

**CN=C(CC(C)C)OC**

bond	radicals formed	bond dissociation enthalpy (kcal/mol)
C-H	[CH2]C(C)CC(=NC)OC + hydrogen atom ([H])	101.8
C-H	[CH2]OC(CC(C)C)=NC + hydrogen atom ([H])	98.6
C-H	CN=C(C[C](C)C)OC + hydrogen atom ([H])	97.1
C-O	CN=[C]CC(C)C + methoxy radical (C[O])	95.2
C-C	CN=[C]OC + [CH2]C(C)C	93.8
C-H	CN=C([CH]C(C)C)OC + hydrogen atom ([H])	92.4
C-H	[CH2]N=C(CC(C)C)OC + hydrogen atom ([H])	89.4
C-C	C[CH]CC(=NC)OC + methyl radical ([CH3])	88.9
C-C	[CH2]C(=NC)OC + isopropyl radical (C[CH]C)	81.3
C-N	methyl radical ([CH3]) + COC(=[N])CC(C)C	78.3
C-O	CN=C([O])CC(C)C + methyl radical ([CH3])	71.2

**CP(C)NC(N)=S**

bond	radicals formed	bond dissociation enthalpy (kcal/mol)
C-H	[CH2]P(C)NC(N)=S + hydrogen atom ([H])	98.5
C-N	CP(C)N[C]=S + amino radical ([NH2])	95.3
N-H	CP(C)NC([NH])=S + hydrogen atom ([H])	92.4
C-N	CP(C)[NH] + N[C]=S	83.0
N-P	C[P]C + [NH]C(N)=S	75.7
C-P	methyl radical ([CH3]) + C[P]NC(N)=S	72.4

**NCc1ccc(S)nc1**

bond	radicals formed	bond dissociation enthalpy (kcal/mol)
C-H	NCc1c[c]c(S)nc1 + hydrogen atom ([H])	113.2
C-H	NCc1[c]cc(S)nc1 + hydrogen atom ([H])	112.5
C-H	NCc1[c]nc(S)cc1 + hydrogen atom ([H])	107.6
N-H	[NH]Cc1ccc(S)nc1 + hydrogen atom ([H])	100.4
C-C	[CH2]N + Sc1cc[c]cn1	97.0
S-H	NCc1ccc([S])nc1 + hydrogen atom ([H])	85.6
C-S	NCc1cc[c]nc1 + sulfanyl radical ([SH])	85.1
C-H	N[CH]c1ccc(S)nc1 + hydrogen atom ([H])	80.2
C-N	amino radical ([NH2]) + [CH2]c1ccc(S)nc1	73.0

**CCCC=NCC**

bond	radicals formed	bond dissociation enthalpy (kcal/mol)
C-H	[CH2]CN=CCCC + hydrogen atom ([H])	102.2
C-H	[CH2]CCC=NCC + hydrogen atom ([H])	101.1
C-H	C[CH]CC=NCC + hydrogen atom ([H])	98.7
C-H	CCC[C]=NCC + hydrogen atom ([H])	96.4
C-C	methyl radical ([CH3]) + [CH2]CC=NCC	89.9
C-C	[CH2]CC + [CH]=NCC	89.6
C-H	CC[CH]C=NCC + hydrogen atom ([H])	87.5
C-H	C[CH]N=CCCC + hydrogen atom ([H])	85.9
C-C	[CH2]N=CCCC + methyl radical ([CH3])	78.7
C-C	ethyl radical ([CH2]C) + [CH2]C=NCC	77.6
C-N	CCCC=[N] + ethyl radical ([CH2]C)	74.6